Bonds broken and formed, computed (gas phase, 298.15 K, bond dissociation enthalpies in kcal/mol, ±0.6 kcal/mol)

COC(=O)c1cc(C(C)=O)on1 + chlorine (ClCl) → COC(=O)c1cc(Cl)on1 + acetyl chloride (CC(=O)Cl); broken C-C in COC(=O)c1cc(C(C)=O)on1 103.4, Cl-Cl in chlorine (ClCl) 57.8; formed C-Cl in COC(=O)c1cc(Cl)on1 99.7, C-Cl in acetyl chloride (CC(=O)Cl) 84.2; ΔH 161.2 - 183.9 = -22.7 kcal/mol

CCc1ccncc1C#N + hydrogen chloride (Cl) → CCc1c(Cl)cncc1C#N + hydrogen ([H][H]); broken C-H in CCc1ccncc1C#N 113.7, Cl-H in hydrogen chloride (Cl) 103.0; formed C-Cl in CCc1c(Cl)cncc1C#N 96.4, H-H in hydrogen ([H][H]) 104.1; ΔH 216.7 - 200.5 = 16.2 kcal/mol

COC(=O)c1cccnc1[N+](=O)[O-] + hydrogen sulfide (S) → methanethiol (CS) + O=C(O)c1cccnc1[N+](=O)[O-]; broken C-O in COC(=O)c1cccnc1[N+](=O)[O-] 91.1, S-H in hydrogen sulfide (S) 90.9; formed C-S in methanethiol (CS) 74.4, O-H in O=C(O)c1cccnc1[N+](=O)[O-] 111.8; ΔH 182.0 - 186.2 = -4.2 kcal/mol

CN(C)N1CCCC1=O + hydrogen fluoride (F) → CN(C)N1CC(F)CC1=O + hydrogen ([H][H]); broken C-H in CN(C)N1CCCC1=O 98.0, F-H in hydrogen fluoride (F) 136.3; formed C-F in CN(C)N1CC(F)CC1=O 112.3, H-H in hydrogen ([H][H]) 104.1; ΔH 234.3 - 216.4 = 17.9 kcal/mol